# Computed conformers of Nc1ccc([C@H]2CC[C@@H](C3CCC3)C2=O)cc1 (gas phase, atoms numbered as in the SMILES, hydrogens last, machine-learned potential, ±0.4 kJ/mol)

| conformer | shape | relative energy (kJ/mol) |
| --- | --- | --- |
| 1 | H18-N1-C2-C3 157°; C4-C5-C6-C7 -173°; C8-C9-C10-C11 -49° | 0.00 |
| 2 | H18-N1-C2-C3 28°; C4-C5-C6-C7 -63°; C8-C9-C10-C11 -177° | 2.10 |
| 3 | H18-N1-C2-C3 -156°; C4-C5-C6-C7 -9°; C8-C9-C10-C11 -171° | 2.37 |
| 4 | H18-N1-C2-C3 -155°; C4-C5-C6-C7 -1°; C8-C9-C10-C11 -72° | 2.57 |
| 5 | H18-N1-C2-C3 156°; C4-C5-C6-C7 180°; C8-C9-C10-C11 73° | 3.06 |